**Geometry, computed (isolated molecules, Å, at the energy minimum)**

**CC(=O)n1cnnn1, C3H4N4O**

Rotational constants (GHz): 5.138, 1.754, 1.318

12
CC(=O)n1cnnn1
N -1.0414 1.0592 0.1822
O 1.4977 -1.3560 -0.0010
H -1.2253 -1.1513 -1.4648
H 1.3091 0.2201 2.2102
N -0.2850 1.6376 2.1542
C 0.5443 -0.7280 -0.3670
H -0.1944 0.0562 -2.2004
N 0.0275 0.2865 0.4957
N -1.2178 1.8545 1.1693
H 0.3043 -1.6611 -2.2351
C 0.4687 0.6687 1.7149
C -0.1877 -0.8866 -1.6582

**O=C(O)CC=C=CC(F)(F)F, C6H5F3O2**

Rotational constants (GHz): 3.291, 0.360, 0.349

16
O=C(O)CC=C=CC(F)(F)F
F 0.7872 3.0406 0.4119
C -0.8741 1.8295 -0.7354
H -0.3954 -1.0270 1.2944
C -0.1693 0.7342 -0.6373
O 0.0309 -3.5116 1.2742
F -1.2627 3.6538 0.6714
H -1.8442 1.8514 -1.2127
C 0.3302 -2.7214 0.2257
H 1.2170 -0.6289 -1.3266
C -0.3886 3.1390 -0.2045
C 0.5329 -0.3594 -0.5316
H 0.0022 -4.4154 0.9355
C 0.4425 -1.2795 0.6483
F -0.2559 4.0387 -1.1879
O 0.5029 -3.1424 -0.8861
H 1.3444 -1.2015 1.2607

**CC(=O)c1ccc([Si](C)(C)C)s1, C9H14OSSi**

Rotational constants (GHz): 1.669, 0.367, 0.333

26
CC(=O)c1ccc([Si](C)(C)C)s1
C 0.1368 2.9237 -1.3728
H 0.6345 3.5863 -2.0826
C 0.0492 0.1902 -0.1198
H 3.3184 2.0190 -1.5077
C -2.0293 -3.0796 3.0227
H -2.0196 -4.0823 3.4372
C 2.7470 1.4079 -0.8074
C -0.9013 -2.9495 2.0307
H -1.9144 -2.3482 3.8223
C 0.8857 0.4493 -3.0299
H 1.4270 1.0387 -3.7718
H 3.2224 0.4272 -0.7542
H 0.1752 3.3990 -0.3921
H -1.5112 1.5102 0.6001
S 0.5088 -1.4312 0.2028
C -1.0500 0.5339 0.6416
H -2.3539 -0.4327 2.1418
H 2.8178 1.8659 0.1795
H -2.9851 -2.8902 2.5349
O -0.1400 -3.8690 1.7983
Si 0.9704 1.2561 -1.3514
C -1.5080 -0.5126 1.4754
H 1.3285 -0.5475 -3.0068
C -0.7531 -1.6548 1.3454
H -0.1468 0.3475 -3.3649
H -0.9091 2.8426 -1.6712

**CP(C)[C@H]1CC[C@H](c2ccncc2)CC1, C13H20NP**

Rotational constants (GHz): 1.756, 0.204, 0.201

35
CP(C)[C@H]1CC[C@H](c2ccncc2)CC1
H 0.4877 0.9770 -1.3330
H 0.5269 -1.6181 -1.0481
H 0.0356 -4.3746 0.7052
H -2.1967 -0.3063 -0.6442
H -1.1415 -1.3452 1.4909
H -1.0492 1.8166 -1.2086
C -1.2234 -3.2260 -2.6544
H -1.5435 -4.2194 -2.9676
H 0.8680 -4.1064 -0.8416
C 0.4542 2.4729 0.9774
C 0.5236 4.6475 2.0012
H -0.1949 -3.0674 -2.9852
C 0.5404 -0.0248 1.2450
C -0.0925 -4.3349 -0.3749
H -1.8719 -2.5010 -3.1427
H -0.4174 -5.3209 -0.7061
C -0.1506 3.4571 1.7527
C -0.4390 -1.5379 -0.5309
H 0.4041 -2.1679 1.3633
P -1.3815 -3.1039 -0.8266
H 3.3105 4.2055 0.4169
H -1.2137 1.1928 1.1782
C -0.1818 -1.3389 0.9637
H -1.3435 -0.4494 -2.1719
C -0.2362 1.1687 0.6843
H 2.2647 2.0418 -0.1220
C 2.3211 3.9748 0.7909
H 1.5338 -0.0510 0.7877
H 0.0607 5.4186 2.6040
H 0.6885 0.1029 2.3189
C -1.1999 -0.3372 -1.0961
H -1.1394 3.3014 2.1639
C 1.7292 2.7563 0.4886
C -0.4758 0.9755 -0.8147
N 1.7433 4.9219 1.5361

**CC(=O)c1ccc(C2CC2)nc1, C10H11NO**

Rotational constants (GHz): 2.884, 0.476, 0.423

23
CC(=O)c1ccc(C2CC2)nc1
C -1.3418 -1.3211 -0.2928
C -1.1778 -0.7269 0.9596
N 0.6203 0.6223 0.0955
H -0.6153 -1.3722 -2.3126
H 3.5344 0.5636 -2.5814
C 1.3508 0.4790 -2.1920
C -1.8369 -0.5166 3.4421
C -2.0584 -1.1402 2.0880
O -2.9318 -1.9663 1.9125
H 1.8925 2.3745 -3.2113
H 3.0536 0.7763 -0.8244
H -0.0120 0.7289 2.0388
H -2.1086 -2.0721 -0.4201
C -0.5187 -0.9326 -1.3298
H 1.4465 2.5488 -1.4411
C 0.4562 0.0460 -1.1006
C 1.8093 1.9175 -2.2376
H -2.5609 -0.9271 4.1379
H -0.8271 -0.7243 3.7962
H 1.1781 -0.0079 -3.1406
C 2.7790 0.8481 -1.8655
C -0.1810 0.2362 1.0896
H -1.9505 0.5661 3.3896

**Nc1cccc2ncccc12, C9H8N2**

Rotational constants (GHz): 1.963, 1.162, 0.731

19
Nc1cccc2ncccc12
C -0.9856 0.6579 1.8676
H -0.7280 -0.8503 3.3796
C 1.1082 -0.3443 -2.3533
H 1.4013 -0.1119 -3.3664
C 1.4811 -1.5774 -1.7774
H -1.8472 2.7271 0.6851
H 0.5607 -2.3848 1.9041
N 1.1954 -1.9316 -0.5458
C -0.5106 -0.5760 2.3569
C 0.1995 -1.4293 1.5549
C -0.7349 1.0488 0.5723
H 0.1094 1.5031 -2.0073
C 0.3846 0.5407 -1.5993
H -1.4741 2.2840 -0.8624
C 0.0312 0.1950 -0.2760
N -1.1566 2.2941 0.0933
H -1.5614 1.3053 2.5165
C 0.4806 -1.0572 0.2196
H 2.0464 -2.2931 -2.3622